**Geometry, calculated (gas phase, Å, at the energy minimum)**

21
C6H11NO3
N -1.67 -2.23 1.54
H 0.83 -2.20 0.90
O -0.99 1.77 -1.42
C 0.89 -0.73 -0.67
O -1.75 -0.49 0.13
C -0.14 2.46 -0.54
H 0.07 -2.72 -0.60
C 0.22 -1.87 0.06
H 1.88 2.44 0.21
H 0.31 -0.41 -1.53
H -1.36 1.01 -0.95
H -2.54 -1.95 1.96
C 1.12 0.46 0.24
H -0.58 2.54 0.46
C -1.14 -1.45 0.58
H 1.68 1.72 -1.41
H -0.02 3.46 -0.94
C 1.25 1.81 -0.41
H 1.87 -1.04 -1.05
O 1.15 0.33 1.44
H -1.10 -2.91 2.02
SMILES: NC(=O)CCC(=O)CCO

18
C5H9NO3
C -0.87 -0.57 -0.55
H -0.09 -0.80 3.42
C -0.86 -0.76 0.95
H -1.90 -0.60 -0.92
H 0.55 2.72 -1.74
C 0.49 0.88 -2.20
H -1.36 -1.69 1.23
O 0.82 2.20 -2.51
C -0.31 0.78 -0.93
C 0.57 -0.80 1.46
O 1.53 -0.75 0.72
H -1.39 0.06 1.44
N 0.70 -0.93 2.81
H 1.62 -0.85 3.20
O -0.50 1.77 -0.25
H 1.38 0.26 -2.06
H -0.09 0.43 -3.02
H -0.31 -1.35 -1.05
SMILES: NC(=O)CCC(=O)CO

14
C4H6ClNO2
N -1.49 0.34 -1.78
C -0.27 0.09 -1.23
H -2.32 0.18 -1.25
Cl 2.16 1.23 2.55
H 1.02 -1.27 1.67
C 0.91 -0.53 0.88
H -1.52 1.01 -2.52
C 0.76 0.81 1.53
C -0.28 -0.83 -0.02
H -0.20 -1.85 -0.39
O -0.16 1.56 1.44
H 1.83 -0.51 0.31
O 0.76 0.51 -1.71
H -1.21 -0.74 0.53
SMILES: NC(=O)CCC(=O)Cl

15
C4H7NO2S
C -0.34 0.66 0.95
H 1.84 -1.06 -2.11
C 0.03 1.19 -0.43
H -0.81 1.07 -1.11
H 0.14 -0.93 -1.87
C -0.97 -0.72 0.90
N 1.05 -0.50 -1.85
H -1.79 -2.54 2.02
C 1.27 0.51 -0.96
O -1.31 -1.27 -0.12
H 0.53 0.63 1.60
O 2.38 0.86 -0.62
H 0.26 2.25 -0.34
H -1.07 1.31 1.43
S -1.21 -1.44 2.51
SMILES: NC(=O)CCC(=O)S

27
C11H10F3NO2
N 4.38 -0.90 2.05
O 1.83 0.94 0.40
C -0.81 1.70 -0.01
H 3.37 -2.48 -0.18
C -3.02 1.09 -0.72
H 3.63 -0.75 -0.38
H 0.95 -2.02 0.32
C 1.56 -1.33 -0.26
H -0.94 -1.57 -0.91
C 1.07 0.08 -0.00
C 3.02 -1.49 0.12
F -4.88 2.43 -0.19
C -0.37 0.40 -0.26
C -2.13 2.05 -0.24
F -5.27 0.44 -0.92
H 4.47 -0.73 3.04
H 1.40 -1.56 -1.32
C -2.59 -0.21 -0.96
F -4.56 1.95 -2.27
H -0.10 2.43 0.36
H -2.47 3.06 -0.05
O 2.33 -1.79 2.39
H 4.93 -0.34 1.43
C -4.44 1.48 -1.02
H -3.29 -0.95 -1.32
C -1.27 -0.55 -0.73
C 3.18 -1.39 1.63
SMILES: NC(=O)CCC(=O)c1ccc(C(F)(F)F)cc1

21
C8H9NO2S
C 1.47 1.69 0.94
H 1.96 -0.18 -0.02
O -0.58 -0.05 1.66
H -0.80 2.06 2.06
N -0.55 2.89 1.56
C 1.11 0.50 0.06
H 1.49 1.39 1.98
H -1.27 3.57 1.35
C -0.80 -2.97 -1.94
C -1.77 -3.36 -1.06
H -2.46 -4.18 -1.18
H 0.89 0.83 -0.96
O 0.72 3.69 -0.14
S -1.83 -2.39 0.33
H 2.46 2.05 0.66
H -0.61 -3.46 -2.89
C 0.52 2.86 0.72
C -0.08 -1.85 -1.46
C -0.06 -0.30 0.59
C -0.53 -1.42 -0.24
H 0.72 -1.37 -2.00
SMILES: NC(=O)CCC(=O)c1cccs1